## Calculated conformers of CP(C)/C=C(/O)COC(F)(F)F (gas phase, atoms numbered as in the SMILES, hydrogens last, ±0.1 kcal/mol)

| conformer | shape | ΔE (kcal/mol) |
| --- | --- | --- |
| 1 | C1-P2-C4-C5 -122°; C4-C5-O6-H20 163°; C4-C5-C7-O8 -140°; C5-C7-O8-C9 -164°; C7-O8-C9-F10 -176°; hydrogen bond O6-H···O8 2.13 Å | 0.00 |
| 2 | C1-P2-C4-C5 133°; C4-C5-O6-H20 166°; C4-C5-C7-O8 -144°; C5-C7-O8-C9 93°; C7-O8-C9-F10 -177°; hydrogen bond O6-H···O8 2.16 Å | 0.22 |
| 3 | C1-P2-C4-C5 -124°; C4-C5-O6-H20 -4°; C4-C5-C7-O8 111°; C5-C7-O8-C9 171°; C7-O8-C9-F10 58° | 0.68 |
| 4 | C1-P2-C4-C5 130°; C4-C5-O6-H20 4°; C4-C5-C7-O8 -116°; C5-C7-O8-C9 -170°; C7-O8-C9-F10 62° | 0.73 |